Distorted molecules: calculated positions (Å) and forces (eV/Å, ±0.009); atoms in the order of the SMILES, hydrogens last

# O=C=C(CB(O)O)B(O)O

Energy above the relaxed shape: 1.181 eV

16
positions, forces
O 1.030 -2.648 -1.646 1.791 -4.145 -1.547
C 0.660 -1.688 -1.198 -1.176 1.845 0.407
C 0.156 -0.573 -0.825 -2.157 1.948 1.519
C 1.103 0.565 -0.479 1.940 -1.051 0.670
B 1.245 0.875 1.074 -2.392 0.230 0.121
O 2.389 0.849 1.759 1.303 -0.046 0.445
O 0.131 1.194 1.836 -2.360 0.017 -1.478
B -1.463 -0.511 -0.624 6.341 -2.683 -1.858
O -2.099 -1.585 -1.031 -1.310 -1.352 -0.392
O -1.846 0.606 -0.148 -5.931 4.145 2.172
H 2.164 0.250 -0.771 -1.378 0.831 -0.218
H 0.742 1.437 -0.989 0.323 0.598 -0.449
H 2.262 1.074 2.692 -0.045 -0.114 -0.478
H -0.765 1.192 1.314 2.850 -0.053 1.324
H -3.031 -1.515 -0.896 -0.940 -0.366 -0.060
H -2.887 0.649 -0.056 3.140 0.198 -0.178

# O=CC/C(F)=N\O

Energy above the relaxed shape: 1.940 eV

11
positions, forces
O -1.000 -1.541 2.165 1.773 3.020 -3.188
C -0.748 -0.945 1.079 -1.707 -2.435 1.053
C 0.190 0.275 0.694 -2.364 -1.823 7.667
C 0.978 0.130 -0.371 5.424 -1.878 -5.917
F 2.249 -0.477 -0.347 -1.554 0.549 1.651
N 0.836 0.409 -1.589 -3.759 1.614 -1.419
O -0.620 1.003 -1.709 3.315 -0.897 8.764
H -1.285 -1.335 0.195 0.131 0.151 0.054
H 0.775 0.282 1.620 0.345 0.666 -0.152
H -0.409 1.138 0.656 -0.829 1.049 -0.239
H -0.742 1.007 -2.552 -0.775 -0.015 -8.274